## Electron affinities of radicals, calculated (isolated molecules, 298.15 K, from a machine-learned potential, ±0.019 eV)

| radical | anion | electron affinity (eV) |
| --- | --- | --- |
| C=C(C)[CH]C#N | C=C(C)[CH-]C#N | 1.668 |
| C=C(C)[CH]C(C)=O | C=C(C)[CH-]C(C)=O | 1.845 |
| [CH2]C(=O)CC(=C)C | C=C(C)CC([CH2-])=O | 1.943 |